## Computed isomers (isolated molecules, 298.15 K, from a machine-learned potential, ±0.01 eV)

### C7H11ClOS

| isomer | enthalpy above the lowest of these (eV) |
| --- | --- |
| C=C(CO/C=C/CCl)SC | 0.000 |
| C=C(CO/C=C\CCl)SC | 0.012 |

### C15H22N4O5

| isomer | enthalpy above the lowest of these (eV) |
| --- | --- |
| N#C[C@]1(CO[C@H]2[C@H](C(N)=O)CCCN2C(=O)O)CO[C@H]2CCN[C@H]21 | 0.000 |
| N#C[C@]1(CO[C@H]2[C@@H](C(N)=O)CCCN2C(=O)O)CO[C@@H]2CCN[C@@H]21 | 0.110 |
| N#C[C@]1(CO[C@H]2[C@H](C(N)=O)CCCN2C(=O)O)CO[C@@H]2CCN[C@@H]21 | 0.133 |
| N#C[C@]1(CO[C@H]2[C@H](C(N)=O)CCCN2C(=O)O)CO[C@@H]2CCN[C@H]21 | 0.747 |

### C9H11F2NO2

| isomer | enthalpy above the lowest of these (eV) |
| --- | --- |
| O[C@H](CC(F)F)[C@H](O)c1ccncc1 | 0.000 |
| O[C@@H](CC(F)F)[C@H](O)c1ccncc1 | 0.005 |